Acidities (calculated, isolated molecules, 298.15 K, ±0.02 eV)

**CCC(CC=O)S(C)=O**

ion formed: atom | deprotonation enthalpy (eV)
- CCC([CH-]C=O)S(C)=O: C | 14.953
- [CH2-]S(=O)C(CC)CC=O: C | 15.939
- CC[C-](CC=O)S(C)=O: C | 16.025

**CCC([SiH3])CC=O**

- CCC([SiH3])[CH-]C=O: C | 15.444

**CN(C)CC(O)CC=O**

- CN(C)CC(O)[CH-]C=O: C | 15.394
- CN(C)CC([O-])CC=O: O | 15.878